# Enthalpies of isomers of C13H16FN3O, computed (isolated molecules, 298.15 K, ±0.012 eV)

isomer: enthalpy above the lowest of these (eV)
C[C@H](c1ccnc2[nH]cc(NO)c12)[C@H]1CC[C@@H]1F: 0.000
C[C@H](c1ccnc2[nH]cc(NO)c12)[C@@H]1CC[C@H]1F: 0.017
C[C@H](c1ccnc2[nH]cc(NO)c12)[C@H]1CC[C@H]1F: 0.047
C[C@H](c1ccnc2[nH]cc(NO)c12)[C@@H]1CC[C@@H]1F: 0.109